Conformers (computed, gas phase, atoms numbered as in the SMILES, hydrogens last, ±0.4 kJ/mol)

C[C@]1(B(O)O)CC[C@H](S(C)(=O)=O)N(CCO)[C@@H]1NN

conformer	shape	ΔE (kJ/mol)
1	C1-C2-B3-O4 -90°; C2-B3-O4-H23 174°; C2-B3-O5-H24 -173°; C7-C8-S9-C10 170°; C8-N13-C14-C15 -152°; hydrogen bond N18-H···O11 2.19 Å; hydrogen bond N19-H···O11 2.22 Å	0.0
2	C1-C2-B3-O4 -47°; C2-B3-O4-H23 -177°; C2-B3-O5-H24 176°; C7-C8-S9-C10 -56°; C8-N13-C14-C15 104°; C1 on C2 axial; B3 on C2 equatorial; S9 on C8 equatorial; C14 on N13 axial; N18 on C17 equatorial	54.4

C[C@]1(B(O)O)CC[C@@H](S(C)(=O)=O)N(CCO)[C@H]1NN

conformer	shape	ΔE (kJ/mol)
1	C1-C2-B3-O4 -82°; C2-B3-O4-H23 175°; C2-B3-O5-H24 -174°; C7-C8-S9-C10 42°; C8-N13-C14-C15 -83°; C1 on C2 axial; B3 on C2 equatorial; S9 on C8 axial; C14 on N13 equatorial; N18 on C17 axial; hydrogen bond N18-H···O5 2.21 Å; hydrogen bond N19-H···O11 2.10 Å	0.0
2	C1-C2-B3-O4 -20°; C2-B3-O4-H23 -175°; C2-B3-O5-H24 -18°; C7-C8-S9-C10 -174°; C8-N13-C14-C15 166°; hydrogen bond N18-H···O11 2.21 Å	0.0
3	C1-C2-B3-O4 -127°; C2-B3-O4-H23 175°; C2-B3-O5-H24 -178°; C7-C8-S9-C10 36°; C8-N13-C14-C15 -120°; C1 on C2 axial; B3 on C2 equatorial; S9 on C8 axial; C14 on N13 equatorial; N18 on C17 axial	1.0
4	C1-C2-B3-O4 -145°; C2-B3-O4-H23 -178°; C2-B3-O5-H24 177°; C7-C8-S9-C10 -178°; C8-N13-C14-C15 146°	9.0
5	C1-C2-B3-O4 -121°; C2-B3-O4-H23 176°; C2-B3-O5-H24 -175°; C7-C8-S9-C10 -171°; C8-N13-C14-C15 -114°; C1 on C2 equatorial; B3 on C2 axial; S9 on C8 equatorial; C14 on N13 axial; N18 on C17 equatorial	23.3

C[C@]1(B(O)O)CC[C@@H](S(C)(=O)=O)N(CCO)[C@@H]1NN

conformer	shape	ΔE (kJ/mol)
1	C1-C2-B3-O4 -16°; C2-B3-O4-H23 9°; C2-B3-O5-H24 175°; C7-C8-S9-C10 75°; C8-N13-C14-C15 81°; hydrogen bond O16-H···O11 1.88 Å	0.0
2	C1-C2-B3-O4 -58°; C2-B3-O4-H23 2°; C2-B3-O5-H24 8°; C7-C8-S9-C10 81°; C8-N13-C14-C15 166°; C1 on C2 equatorial; B3 on C2 axial; S9 on C8 equatorial; C14 on N13 equatorial; N18 on C17 axial; hydrogen bond O5-H···N13 2.26 Å; hydrogen bond O5-H···O16 2.05 Å	12.0
3	C1-C2-B3-O4 -14°; C2-B3-O4-H23 -177°; C2-B3-O5-H24 177°; C7-C8-S9-C10 -59°; C8-N13-C14-C15 76°; hydrogen bond O16-H···O12 2.06 Å	14.7
4	C1-C2-B3-O4 176°; C2-B3-O4-H23 -180°; C2-B3-O5-H24 -179°; C7-C8-S9-C10 171°; C8-N13-C14-C15 84°; hydrogen bond N19-H···O16 2.29 Å	32.4
5	C1-C2-B3-O4 -29°; C2-B3-O4-H23 11°; C2-B3-O5-H24 149°; C7-C8-S9-C10 -140°; C8-N13-C14-C15 -70°; C1 on C2 axial; B3 on C2 equatorial; S9 on C8 axial; C14 on N13 equatorial; N18 on C17 equatorial	33.0